Reaction enthalpies from bond strengths, calculated (isolated molecules, 298.15 K, bond dissociation enthalpies in kJ/mol, ±2 kJ/mol):

N#CCC=C=CCC=O + [H][H] -> C#N + CC=C=CCC=O
Broken: C-C in N#CCC=C=CCC=O 447, H-H in [H][H] 435
Formed: C-H in C#N 528, C-H in CC=C=CCC=O 373
ΔH = 882 - 901 = -19 kJ/mol

N#CCC=C=CCc1ccncc1 + N -> NCc1ccncc1 + C=C=CCC#N
Broken: C-C in N#CCC=C=CCc1ccncc1 286, N-H in N 449
Formed: C-N in NCc1ccncc1 310, C-H in C=C=CCC#N 379
ΔH = 735 - 689 = 46 kJ/mol